Calculated reaction enthalpies from bond strengths (gas phase, 298.15 K, bond dissociation enthalpies in kJ/mol, ±2 kJ/mol)

NC(=O)c1ccc(CO)o1 + hydrogen sulfide, S -> NS + O=Cc1ccc(CO)o1; broken N-C in NC(=O)c1ccc(CO)o1 419.5, S-H in hydrogen sulfide, S 380.5; formed N-S in NS 278.6, C-H in O=Cc1ccc(CO)o1 380.1; ΔH 800.0 - 658.7 = 141.3 kJ/mol